Enthalpies of homolysis, calculated (gas phase, 298.15 K, ±0.5 kcal/mol)

C#CCCC(CN)C(C)C

bond: radicals formed; enthalpy of homolysis (kcal/mol)
C-C: C#C[CH2] + [CH2]C(CN)C(C)C; 78.0
C-C: C#CCC[CH]C(C)C + [CH2]N; 79.7
C-C: C#CCC[CH]CN + C[CH]C; 84.8
C-N: C#CCCC([CH2])C(C)C + [NH2]; 85.0
C-C: C#CCCC([CH]C)CN + [CH3]; 87.0
C-C: C#CC[CH2] + CC(C)[CH]CN; 88.0
C-H: C#C[CH]CC(CN)C(C)C + [H]; 88.4
C-H: C#CCCC([CH]N)C(C)C + [H]; 91.3
C-H: C#CCCC(CN)[C](C)C + [H]; 95.0
C-H: C#CCC[C](CN)C(C)C + [H]; 96.4
C-H: C#CC[CH]C(CN)C(C)C + [H]; 99.2
N-H: C#CCCC(C[NH])C(C)C + [H]; 99.8
C-H: C#CCCC(CN)C([CH2])C + [H]; 101.8
C-C: [C]#C + [CH2]CC(CN)C(C)C; 125.5
C-H: [C]#CCCC(CN)C(C)C + [H]; 132.9

C#CCCC(O)C(O)OC(C)=O

C-C: C#C[CH2] + [CH2]C(O)C(O)OC(C)=O; 79.5
C-C: C#CCC[CH]O + CC(=O)O[CH]O; 87.5
C-C: C#CC[CH2] + CC(=O)OC(O)[CH]O; 87.9
C-H: C#C[CH]CC(O)C(O)OC(C)=O + [H]; 89.8
C-O: C#CCCC(O)[CH]O + CC([O])=O; 92.5
C-H: C#CCC[C](O)C(O)OC(C)=O + [H]; 94.2
C-C: C#CCCC(O)C(O)O[C]=O + [CH3]; 95.5
C-O: C#CCC[CH]C(O)OC(C)=O + [OH]; 98.0
C-H: C#CCCC(O)[C](O)OC(C)=O + [H]; 98.1
C-H: C#CCCC(O)C(O)OC([CH2])=O + [H]; 98.5
C-O: C#CCCC(O)C([O])O + C[C]=O; 98.8
C-H: C#CC[CH]C(O)C(O)OC(C)=O + [H]; 101.8
C-O: C#CCCC(O)[CH]OC(C)=O + [OH]; 103.4
O-H: C#CCCC([O])C(O)OC(C)=O + [H]; 107.8
O-H: C#CCCC(O)C([O])OC(C)=O + [H]; 108.2
C-C: [C]#C + [CH2]CC(O)C(O)OC(C)=O; 125.1
C-H: [C]#CCCC(O)C(O)OC(C)=O + [H]; 132.8